Proton affinities (computed, gas phase, 298.15 K, ±2 kJ/mol)

**N#Cc1n[nH]cc1N**

ion formed: atom | proton affinity (kJ/mol)
- N#Cc1[nH+][nH]cc1N: N | 852.6
- N#Cc1n[nH]cc1[NH3+]: N | 830.5
- [NH+]#Cc1n[nH]cc1N: N | 820.2

**N#Cc1nc(Cl)cnc1C(=O)O**

- N#Cc1nc(Cl)c[nH+]c1C(=O)O: N | 821.3
- N#Cc1nc(Cl)cnc1C(O)=[OH+]: O | 795.5
- N#Cc1[nH+]c(Cl)cnc1C(=O)O: N | 794.1
- [NH+]#Cc1nc(Cl)cnc1C(=O)O: N | 790.1
- N#Cc1nc(Cl)cnc1C(=O)[OH2+]: O | 708.1

**N#Cc1nc(F)no1**

- N#Cc1[nH+]c(F)no1: N | 715.6
- N#Cc1nc(F)[nH+]o1: N | 713.2
- [NH+]#Cc1nc(F)no1: N | 687.1

**N#Cc1nc(NN)cs1**

- N#Cc1nc(N[NH3+])cs1: N | 855.8
- N#Cc1nc([NH2+]N)cs1: N | 832.3
- [NH+]#Cc1nc(NN)cs1: N | 810.2

**N#Cc1nc(NOCB(O)OC=O)nc([N+](=O)[O-])n1**

- N#Cc1nc([N+](=O)[O-])nc(NOCB(O)OC=O)[nH+]1: N | 852.9
- N#Cc1nc(NOCB(O)OC=O)nc([N+](=O)[O-])[nH+]1: N | 837.4
- N#Cc1nc(NOCB(O)OC=O)[nH+]c([N+](=O)[O-])n1: N | 814.3
- N#Cc1nc(NOCB(O)OC=[OH+])nc([N+](=O)[O-])n1: O | 797.7
- N#Cc1nc(N[OH+]CB(O)OC=O)nc([N+](=O)[O-])n1: O | 756.4
- [NH+]#Cc1nc(NOCB(O)OC=O)nc([N+](=O)[O-])n1: N | 753.8
- N#Cc1nc([NH2+]OCB(O)OC=O)nc([N+](=O)[O-])n1: N | 750.5

**N#Cc1nc(O)nc(NOCCO)n1**

- N#Cc1nc(O)nc(NOCCO)[nH+]1: N | 901.4
- N#Cc1nc(O)[nH+]c(NOCCO)n1: N | 900.1
- N#Cc1nc(NOCCO)nc(O)[nH+]1: N | 892.6
- N#Cc1nc(O)nc([NH2+]OCCO)n1: N | 827.6
- [NH+]#Cc1nc(O)nc(NOCCO)n1: N | 781.1
- N#Cc1nc([OH2+])nc(NOCCO)n1: O | 697.5

**N#Cc1nc(OC(F)(F)F)nc(C(N)=O)c1C#N**

- N#Cc1nc(OC(F)(F)F)nc(C(N)=[OH+])c1C#N: O | 818.8
- N#Cc1nc(OC(F)(F)F)[nH+]c(C(N)=O)c1C#N: N | 807.3
- N#Cc1nc(OC(F)(F)F)nc(C(N)=O)c1C#[NH+]: N | 796.9
- N#Cc1[nH+]c(OC(F)(F)F)nc(C(N)=O)c1C#N: N | 773.3
- N#Cc1c(C#[NH+])nc(OC(F)(F)F)nc1C(N)=O: N | 741.7
- N#Cc1nc([OH+]C(F)(F)F)nc(C(N)=O)c1C#N: O | 611.0

**N#Cc1nc[nH]c1C#N**

- N#Cc1[nH]c[nH+]c1C#N: N | 827.8
- N#Cc1[nH]cnc1C#[NH+]: N | 781.9
- N#Cc1nc[nH]c1C#[NH+]: N | 754.6

**N#Cc1ncc(N(C=O)C(=O)CF)cn1**

- N#Cc1ncc(N(C=O)C(=O)CF)c[nH+]1: N | 839.7
- [NH+]#Cc1ncc(N(C=O)C(=O)CF)cn1: N | 791.6
- N#Cc1ncc(N(C=O)C(=[OH+])CF)cn1: O | 788.1
- N#Cc1ncc(N(C=[OH+])C(=O)CF)cn1: O | 781.2

**N#Cc1ncc(N)nn1**

- N#Cc1ncc(N)n[nH+]1: N | 855.0
- N#Cc1ncc(N)[nH+]n1: N | 848.5
- N#Cc1nnc(N)c[nH+]1: N | 809.9
- [NH+]#Cc1ncc(N)nn1: N | 803.5
- N#Cc1ncc([NH3+])nn1: N | 757.4

**N#Cc1ncc(OC2CCc3ccsc32)cn1**

- N#Cc1ncc(OC2CCc3ccsc32)c[nH+]1: N | 872.4
- [NH+]#Cc1ncc(OC2CCc3ccsc32)cn1: N | 825.9

**N#Cc1nccnc1N**

- N#Cc1[nH+]ccnc1N: N | 857.4
- N#Cc1ncc[nH+]c1N: N | 854.8
- N#Cc1nccnc1[NH3+]: N | 797.3
- [NH+]#Cc1nccnc1N: N | 795.7